Computed geometry and vibrations (isolated molecules, Å, at the energy minimum)

NC(=O)n1nnc(O[C@H]2CCCC[C@H](N)N(C(=O)O)C2)n1, C10H17N7O4

38
NC(=O)n1nnc(O[C@H]2CCCC[C@H](N)N(C(=O)O)C2)n1 C10H17N7O4
N 3.1897 -3.3280 0.9054
C 1.8642 -3.6913 2.9169
H -0.5971 4.5822 -2.3127
C 2.0184 -1.7958 0.0401
H -3.5131 1.0516 0.0962
C 0.7662 0.9319 0.5002
C 0.4785 -0.1352 -0.5505
O 1.6709 -0.8988 -0.8622
C -0.3837 1.1600 1.4807
O 0.8951 -3.4047 3.5595
N 2.8096 -4.6024 3.2049
O 0.9341 2.9682 -2.4008
H -0.2540 -0.8449 -0.1650
N 1.3673 -2.0658 1.1579
C -1.6597 1.8031 0.9374
H -0.6351 0.1991 1.9391
N -0.7976 1.5792 -1.8500
O -1.1236 3.8062 -2.0920
H 2.7100 -5.1219 4.0550
N 2.1394 -3.0313 1.6619
H -2.3099 1.9961 1.7914
H -2.6616 2.4036 -1.6523
N 3.1366 -2.5532 -0.1349
H -2.2024 -0.0889 0.0104
N -2.9346 0.5224 -2.4171
H -2.6497 -0.4394 -2.2962
H -0.0081 1.7932 2.2868
H -0.4165 -0.3629 -2.5011
C 0.0660 0.4188 -1.9141
H 1.0612 1.8606 0.0085
H -2.8076 0.7776 -3.3865
C -0.2349 2.7803 -2.1358
C -2.2302 1.4164 -1.5326
C -2.4425 0.9732 -0.0890
H 3.5818 -4.7561 2.5826
H -1.4263 2.7819 0.5098
H 1.6262 0.5951 1.0793
H 0.9730 0.7196 -2.4312

Harmonic vibrations (cm^-1): 24, 31, 38, 59, 65, 83, 93, 128, 135, 169, 199, 219, 224, 248, 273, 293, 315, 322, 344, 359, 393, 407, 421, 447, 465, 513, 519, 534, 552, 563, 568, 602, 646, 667, 670, 752, 755, 771, 779, 789, 810, 819, 850, 862, 911, 963, 983, 990, 1008, 1041, 1063, 1078, 1096, 1111, 1118, 1126, 1137, 1154, 1163, 1214, 1226, 1236, 1247, 1275, 1278, 1297, 1299, 1309, 1342, 1355, 1364, 1376, 1398, 1399, 1409, 1415, 1421, 1429, 1445, 1449, 1488, 1491, 1494, 1497, 1503, 1507, 1596, 1614, 1662, 1780, 1858, 3025, 3032, 3035, 3052, 3064, 3073, 3074, 3080, 3096, 3101, 3144, 3153, 3516, 3608, 3610, 3755, 3806
Zero-point energy: 8.407 eV
Entropy at 298.15 K (vibrations below 60 cm^-1 counted as 60): 602.2 J/(mol K)
Rotational constants (GHz): 0.667, 0.151, 0.140

NC(=O)n1nnc(O[C@H]2CCCC[C@@H](N)N(C(=O)O)C2)n1, C10H17N7O4

38
NC(=O)n1nnc(O[C@H]2CCCC[C@@H](N)N(C(=O)O)C2)n1 C10H17N7O4
H 1.2606 -0.5115 -1.1721
H -1.7527 3.2970 1.1453
C 1.2430 2.0500 2.2427
N -1.5584 -3.3462 -2.6988
H 1.7100 3.0189 2.0606
C -0.2667 2.2302 2.2266
N 1.7262 1.1997 1.1636
H 1.1926 1.9424 4.2823
C 2.9767 1.4502 0.7033
N 1.6416 1.4590 3.5150
C -0.1955 1.0398 -0.9906
O -0.4554 -1.2946 -0.3270
C -0.8623 2.7147 0.9041
H -0.4808 2.9711 3.0002
H -3.6492 -5.7976 -2.5104
C 0.4949 -0.2040 -0.4641
H 0.5743 1.7866 -1.1952
H -0.7578 1.3104 2.5515
H -3.0370 -4.6691 -1.3188
H -1.8267 0.8422 0.4145
O -2.2657 -4.7522 -4.3820
H 4.2537 0.7959 -0.4715
H -2.0199 2.1050 -0.7690
C 1.0855 -0.0831 0.9338
C -2.3347 -4.4492 -3.2263
N -1.5962 -2.9749 -1.4117
H 1.7814 -0.9019 1.1057
H -0.1685 3.4099 0.4226
N -0.7481 -2.6251 -3.4494
C -1.2897 1.6413 -0.1044
O 3.6835 2.3813 1.0257
H 2.6409 1.5675 3.6400
C -0.7427 -1.9674 -1.4259
O 3.3681 0.5243 -0.2069
N -0.2159 -1.7336 -2.6570
H 0.2873 -0.1836 1.6636
N -3.0789 -5.0135 -2.2605
H -0.6175 0.7701 -1.9596

Harmonic vibrations (cm^-1): 19, 29, 35, 51, 71, 94, 104, 117, 133, 148, 190, 198, 218, 234, 247, 258, 288, 308, 347, 365, 390, 394, 430, 458, 466, 492, 519, 548, 575, 587, 606, 630, 644, 670, 675, 744, 754, 757, 769, 792, 819, 846, 867, 881, 928, 942, 969, 1005, 1014, 1039, 1046, 1088, 1096, 1110, 1113, 1124, 1133, 1154, 1189, 1210, 1223, 1233, 1260, 1270, 1285, 1296, 1305, 1307, 1336, 1355, 1369, 1385, 1390, 1401, 1405, 1413, 1418, 1422, 1435, 1444, 1475, 1484, 1494, 1495, 1501, 1528, 1592, 1616, 1655, 1788, 1863, 3025, 3029, 3035, 3047, 3058, 3074, 3076, 3081, 3086, 3092, 3115, 3150, 3496, 3584, 3607, 3754, 3808
Zero-point energy: 8.399 eV
Entropy at 298.15 K (vibrations below 60 cm^-1 counted as 60): 605.2 J/(mol K)
Rotational constants (GHz): 0.731, 0.133, 0.125

CC(=O)N[C@H](C[N+](=O)[O-])O[C@H]1C[C@H]1Cl, C7H11ClN2O4

25
CC(=O)N[C@H](C[N+](=O)[O-])O[C@H]1C[C@H]1Cl C7H11ClN2O4
C 0.0727 -2.7806 0.4191
H -3.1418 1.6758 -0.8301
H -3.6226 2.0031 0.8396
H 1.8182 1.9274 1.2336
O 3.4885 1.3238 -1.1322
O 1.6086 2.3798 -1.3429
C -1.7451 1.0320 0.6420
C -0.1225 -1.6520 -0.5524
C -2.7876 2.0017 0.1477
H -0.3248 -3.5995 -1.6163
N 2.3778 1.6304 -0.7488
Cl 1.4266 -2.7265 1.5266
O -1.9893 0.1414 1.4345
H -2.3846 3.0072 0.0450
C 0.5939 0.3484 0.4168
N -0.4982 1.2217 0.1116
H 0.3591 -0.1336 1.3669
C 0.3484 -2.9791 -1.0453
H -0.3443 1.9265 -0.5906
C 1.9139 1.0785 0.5619
H -0.7995 -3.2261 0.8684
H 1.3906 -3.0218 -1.3238
H -1.1432 -1.3436 -0.7394
H 2.6863 0.3940 0.8912
O 0.8190 -0.6290 -0.5832

Harmonic vibrations (cm^-1): 20, 25, 44, 64, 66, 71, 86, 125, 157, 230, 232, 287, 296, 376, 424, 458, 526, 545, 588, 608, 618, 644, 662, 688, 770, 814, 841, 904, 929, 972, 993, 1017, 1041, 1052, 1063, 1073, 1101, 1110, 1127, 1163, 1178, 1243, 1259, 1270, 1320, 1357, 1371, 1385, 1409, 1416, 1425, 1471, 1477, 1484, 1495, 1537, 1622, 1758, 3055, 3087, 3112, 3128, 3153, 3158, 3173, 3193, 3214, 3252, 3617
Zero-point energy: 5.234 eV
Entropy at 298.15 K (vibrations below 60 cm^-1 counted as 60): 522.5 J/(mol K)
Rotational constants (GHz): 0.627, 0.511, 0.336

FC(F)c1ccc(S)o1, C5H4F2OS

13
FC(F)c1ccc(S)o1 C5H4F2OS
H -2.6598 0.0281 0.6813
C -0.8437 -0.8933 -0.2875
H -1.1846 -1.7875 -0.7765
C -1.6063 0.0484 0.4688
F 1.3953 -1.9051 -1.7654
C 1.6889 -0.9244 -0.8799
O 0.5223 0.7328 0.4227
S -0.9607 2.3957 1.9032
C 0.4270 -0.4234 -0.2805
F 2.4936 -1.4661 0.0720
C -0.7383 1.0139 0.8729
H 2.2581 -0.1467 -1.3866
H -0.7918 3.3275 0.9555

Harmonic vibrations (cm^-1): 37, 113, 149, 159, 230, 282, 363, 451, 515, 592, 620, 659, 808, 828, 883, 949, 965, 992, 1032, 1102, 1140, 1155, 1231, 1254, 1359, 1387, 1445, 1548, 1648, 2680, 3106, 3269, 3281
Zero-point energy: 2.246 eV
Entropy at 298.15 K (vibrations below 60 cm^-1 counted as 60): 384.7 J/(mol K)
Rotational constants (GHz): 3.679, 0.714, 0.629